Heats of reaction, computed (gas phase, 298.15 K, from a machine-learned potential, ±0.7 kcal/mol)

| reaction | type | heat of reaction (kcal/mol) | Gibbs energy of reaction (kcal/mol) |
| --- | --- | --- | --- |
| CC(=O)c1ncc(CN)cn1 + O ⇌ CC(O)(O)c1ncc(CN)cn1 | hydration of the carbonyl group | -8.3 | 3.6 |
| CC(=O)c1ncc(CN)cn1 + NO ⇌ CC(=NO)c1ncc(CN)cn1 + O | oxime formation | -13.1 | -10.7 |
| CC(=O)c1ncc(CN)cn1 + C ⇌ CC + NCc1cnc(C=O)nc1 | exchange of groups with methane | 9.5 | 8.7 |
| CC(=O)c1ncc(CN)cn1 + ClCl ⇌ NCc1cnc(C(=O)CCl)nc1 + Cl | chlorination of a saturated carbon | -24.4 | -23.7 |